Bond dissociation enthalpies of CC(OB(OC#N)c1cn(C=O)cn1)C(C#N)[N+](=O)[O-] (computed, isolated molecules, 298.15 K, some bonds left out, ±0.7 kcal/mol)

bond: radicals formed | bond dissociation enthalpy (kcal/mol)
- B-O: CC([O])C(C#N)[N+](=O)[O-] + N#CO[B]c1cn(C=O)cn1 | 143.7
- C-B: CC(O[B]OC#N)C(C#N)[N+](=O)[O-] + O=Cn1c[c]nc1 | 131.4
- C-H: CC(OB(OC#N)c1[c]n(C=O)cn1)C(C#N)[N+](=O)[O-] + hydrogen atom, [H] | 121.7
- C-H: CC(OB(OC#N)c1cn(C=O)[c]n1)C(C#N)[N+](=O)[O-] + hydrogen atom, [H] | 117.7
- B-O: CC(O[B]c1cn(C=O)cn1)C(C#N)[N+](=O)[O-] + N#C[O] | 115.7
- C-O: CC(OB([O])c1cn(C=O)cn1)C(C#N)[N+](=O)[O-] + [C]#N | 114.5
- C-C: CC([CH][N+](=O)[O-])OB(OC#N)c1cn(C=O)cn1 + [C]#N | 108.4
- C-H: [CH2]C(OB(OC#N)c1cn(C=O)cn1)C(C#N)[N+](=O)[O-] + hydrogen atom, [H] | 103.7
- C-H: C[C](OB(OC#N)c1cn(C=O)cn1)C(C#N)[N+](=O)[O-] + hydrogen atom, [H] | 100.2
- C-H: CC(OB(OC#N)c1cn([C]=O)cn1)C(C#N)[N+](=O)[O-] + hydrogen atom, [H] | 96.7
- C-O: C[CH]C(C#N)[N+](=O)[O-] + N#COB([O])c1cn(C=O)cn1 | 96.7
- C-C: methyl radical, [CH3] + N#COB(O[CH]C(C#N)[N+](=O)[O-])c1cn(C=O)cn1 | 94.4
- C-H: CC(OB(OC#N)c1cn(C=O)cn1)[C](C#N)[N+](=O)[O-] + hydrogen atom, [H] | 89.8
- C-N: CC(OB(OC#N)C1=C[N]C=N1)C(C#N)[N+](=O)[O-] + formyl radical, [CH]=O | 87.1
- C-C: C[CH]OB(OC#N)c1cn(C=O)cn1 + N#C[CH][N+](=O)[O-] | 81.8